## Calculated conformers (isolated molecules, atoms numbered as in the SMILES, hydrogens last, from a machine-learned potential, ±0.4 kJ/mol)

### NC(=O)N(O)[C@@H]1CCCCc2nc3c(nc21)N[C@@H](Cl)CCC3

conformer: shape, relative energy (kJ/mol)
1: H23-N1-C2-O3 18°; N1-C2-N4-O5 -18°; C2-N4-O5-H25 -74°; C2-N4-C6-C7 -165°; hydrogen bond O5-H···N15 1.98 Å, 0.0
2: H23-N1-C2-O3 18°; N1-C2-N4-O5 -18°; C2-N4-O5-H25 -74°; C2-N4-C6-C7 -163°; hydrogen bond O5-H···N15 1.97 Å, 13.2
3: H23-N1-C2-O3 -18°; N1-C2-N4-O5 19°; C2-N4-O5-H25 67°; C2-N4-C6-C7 60°; hydrogen bond O5-H···N15 2.11 Å, 16.4
4: H23-N1-C2-O3 -15°; N1-C2-N4-O5 -22°; C2-N4-O5-H25 117°; C2-N4-C6-C7 -173°, 19.1
5: H23-N1-C2-O3 -163°; N1-C2-N4-O5 21°; C2-N4-O5-H25 71°; C2-N4-C6-C7 70°; hydrogen bond O5-H···N15 2.00 Å, 30.3

### NC(=O)N(O)COC(=O)c1nncs1

1: H15-N1-C2-O3 -9°; N1-C2-N4-O5 -19°; C2-N4-O5-H17 143°; C2-N4-C6-O7 -111°; N4-C6-O7-C8 -59°; hydrogen bond O5-H···O9 1.91 Å, 0.0
2: H15-N1-C2-O3 153°; N1-C2-N4-O5 -175°; C2-N4-O5-H17 -1°; C2-N4-C6-O7 132°; N4-C6-O7-C8 -76°; hydrogen bond N1-H···O9 2.01 Å; hydrogen bond O5-H···O3 1.88 Å, 3.7
3: H15-N1-C2-O3 12°; N1-C2-N4-O5 -175°; C2-N4-O5-H17 -1°; C2-N4-C6-O7 132°; N4-C6-O7-C8 -77°; hydrogen bond N1-H···O9 2.02 Å; hydrogen bond O5-H···O3 1.87 Å, 4.6
4: H15-N1-C2-O3 -161°; N1-C2-N4-O5 -19°; C2-N4-O5-H17 121°; C2-N4-C6-O7 72°; N4-C6-O7-C8 103°, 8.2
5: H15-N1-C2-O3 13°; N1-C2-N4-O5 18°; C2-N4-O5-H17 -115°; C2-N4-C6-O7 -67°; N4-C6-O7-C8 180°, 9.0

### NC(=O)N(O)c1ccnc(/C(=C(/Cl)c2nnc(O)s2)C(F)F)c1

1: H24-N1-C2-O3 -10°; N1-C2-N4-O5 -170°; C2-N4-O5-H26 -10°; C2-N4-C6-C7 -127°; N9-C10-C11-C12 124°; hydrogen bond N1-H···N15 2.06 Å; hydrogen bond O5-H···O3 1.81 Å, 0.0
2: H24-N1-C2-O3 13°; N1-C2-N4-O5 10°; C2-N4-O5-H26 -116°; C2-N4-C6-C7 20°; N9-C10-C11-C12 131°, 5.5
3: H24-N1-C2-O3 12°; N1-C2-N4-O5 170°; C2-N4-O5-H26 10°; C2-N4-C6-C7 129°; N9-C10-C11-C12 55°; hydrogen bond O5-H···O3 1.83 Å, 8.2
4: H24-N1-C2-O3 -160°; N1-C2-N4-O5 -12°; C2-N4-O5-H26 109°; C2-N4-C6-C7 -35°; N9-C10-C11-C12 -76°, 8.4
5: H24-N1-C2-O3 -160°; N1-C2-N4-O5 -13°; C2-N4-O5-H26 111°; C2-N4-C6-C7 144°; N9-C10-C11-C12 51°, 9.4

### NC(=O)N(c1ccccc1)S(=O)(=O)c1cc(C(=O)CCO)ncn1

1: H25-N1-C2-O3 172°; N1-C2-N4-C5 -178°; C2-N4-C5-C6 115°; C2-N4-S11-O12 -25°; N4-S11-C14-C15 118°; hydrogen bond N1-H···O12 1.89 Å; hydrogen bond O21-H···O18 2.23 Å, 0.0
2: H25-N1-C2-O3 172°; N1-C2-N4-C5 -177°; C2-N4-C5-C6 116°; C2-N4-S11-O12 -25°; N4-S11-C14-C15 118°; hydrogen bond N1-H···O12 1.90 Å; hydrogen bond O21-H···O18 2.23 Å, 0.2
3: H25-N1-C2-O3 11°; N1-C2-N4-C5 178°; C2-N4-C5-C6 -105°; C2-N4-S11-O12 51°; N4-S11-C14-C15 139°; hydrogen bond N1-H···O12 2.02 Å; hydrogen bond O21-H···O18 2.22 Å, 5.4
4: H25-N1-C2-O3 -172°; N1-C2-N4-C5 177°; C2-N4-C5-C6 64°; C2-N4-S11-O12 157°; N4-S11-C14-C15 -121°; hydrogen bond N1-H···O13 1.89 Å, 10.3
5: H25-N1-C2-O3 -10°; N1-C2-N4-C5 -178°; C2-N4-C5-C6 -77°; C2-N4-S11-O12 175°; N4-S11-C14-C15 -139°; hydrogen bond N1-H···O13 2.03 Å; hydrogen bond O21-H···N22 2.24 Å, 13.1

### NC(=O)N(c1ccccc1)c1ccncn1

1: H17-N1-C2-O3 -4°; N1-C2-N4-C5 178°; C2-N4-C5-C6 91°; C2-N4-C11-C12 179°; hydrogen bond N1-H···N16 1.88 Å, 0.0
2: H17-N1-C2-O3 166°; N1-C2-N4-C5 4°; C2-N4-C5-C6 -91°; C2-N4-C11-C12 5°, 8.1
3: H17-N1-C2-O3 -157°; N1-C2-N4-C5 23°; C2-N4-C5-C6 53°; C2-N4-C11-C12 -140°, 28.6

### NC(=O)N(c1cnns1)S(=O)(=O)c1ncccn1

1: H19-N1-C2-O3 -12°; N1-C2-N4-C5 172°; C2-N4-C5-C6 -169°; C2-N4-S10-O11 145°; N4-S10-C13-N14 49°; hydrogen bond N1-H···O12 1.88 Å, 0.0
2: H19-N1-C2-O3 -6°; N1-C2-N4-C5 180°; C2-N4-C5-C6 129°; C2-N4-S10-O11 -176°; N4-S10-C13-N14 -1°; hydrogen bond N1-H···O12 1.94 Å, 3.1
3: H19-N1-C2-O3 -165°; N1-C2-N4-C5 -178°; C2-N4-C5-C6 147°; C2-N4-S10-O11 177°; N4-S10-C13-N14 11°; hydrogen bond N1-H···O12 1.96 Å, 3.1
4: H19-N1-C2-O3 9°; N1-C2-N4-C5 -177°; C2-N4-C5-C6 58°; C2-N4-S10-O11 175°; N4-S10-C13-N14 179°; hydrogen bond N1-H···O12 1.94 Å, 7.5
5: H19-N1-C2-O3 7°; N1-C2-N4-C5 -178°; C2-N4-C5-C6 54°; C2-N4-S10-O11 39°; N4-S10-C13-N14 8°; hydrogen bond N1-H···O11 1.92 Å, 7.6